Enthalpies of isomers (computed, gas phase, 298.15 K)

C10H18NPS (±1 kJ/mol)

isomer: enthalpy above the lowest of these (kJ/mol)
C[C@H]1CC[C@H]([P@](C)CC#N)C[C@@H]1S: 0
C[C@H]1CC[C@H]([P@@](C)CC#N)C[C@H]1S: 5
C[C@H]1CC[C@H]([P@](C)CC#N)C[C@H]1S: 5

C14H24O (±1 kJ/mol)

CC(=O)[C@H]1CCC[C@H]2CCCCCC[C@@H]21: 0
CC(=O)[C@H]1CCC[C@H]2CCCCCC[C@H]21: 2
CC(=O)[C@H]1CCC[C@@H]2CCCCCC[C@@H]21: 2
CC(=O)[C@H]1CCC[C@@H]2CCCCCC[C@H]21: 12

C7H10F2O3 (±2 kJ/mol)

COC(=O)C[C@H](CC=O)C(F)F: 0
COC[C@H]1C(=O)OC[C@@H]1C(F)F: 26

C7H17N2O2P (±2 kJ/mol)

CN(C)CNC(=O)CP(C)(C)=O: 0
COC[C@H](N)C(=O)NCP(C)C: 166
CP(C)[C@H]1CC[C@H](NO)ONC1: 479

C15H12O2 (±1.1 kJ/mol)

O=Cc1cccc(/C=C\Oc2ccccc2)c1: 0
O=Cc1cccc(/C=C/Oc2ccccc2)c1: 4

C9H13F3O2 (±1 kJ/mol)

C[C@H]1CC[C@H](C(F)(F)F)[C@@H](C(=O)O)C1: 0
C[C@H]1CC[C@@H](C(F)(F)F)[C@H](C(=O)O)C1: 4
C[C@H]1CC[C@H](C(F)(F)F)[C@H](C(=O)O)C1: 8
C[C@H]1CC[C@@H](C(F)(F)F)[C@@H](C(=O)O)C1: 11